Calculated positions (Å), relaxed molecules. Atoms in the order of the SMILES, hydrogens last

atom x y z
C1 0.67 2.43 -0.38
C2 0.40 1.43 0.23
C3 0.02 0.20 0.91
C4 -0.16 -0.95 -0.07
O5 -0.65 -2.02 0.62
O6 -1.02 -0.66 -1.11
Cl7 1.48 -1.37 -0.78
H8 0.93 3.32 -0.90
H9 -0.93 0.32 1.42
H10 0.77 -0.09 1.65
H11 -0.84 -2.72 -0.02
H12 -0.67 0.12 -1.57

SMILES: C#CCC(O)(O)Cl

atom x y z
C1 -1.00 -1.86 2.80
C2 0.05 -1.46 1.81
O3 1.24 -1.59 1.96
O4 -0.51 -0.90 0.72
C5 0.42 -0.45 -0.30
C6 -0.34 -0.43 -1.58
C7 -0.48 0.66 -2.33
C8 0.06 1.99 -1.92
F9 0.86 2.49 -2.96
C10 0.86 1.96 -0.67
C11 1.01 0.87 0.07
H12 -1.75 -2.48 2.31
H13 -1.49 -0.97 3.18
H14 -0.53 -2.40 3.62
H15 1.22 -1.20 -0.35
H16 -0.77 -1.37 -1.90
H17 -1.02 0.63 -3.26
H18 -0.76 2.71 -1.83
H19 1.33 2.90 -0.38
H20 1.60 0.89 0.98

SMILES: CC(=O)O[C@H]1C=C[C@H](F)C=C1

atom x y z
C1 -1.36 -0.26 -2.38
C2 -1.48 -0.63 -0.90
C3 -2.55 -1.70 -0.72
C4 -0.15 -1.15 -0.37
C5 -0.06 -1.81 1.02
C6 1.40 -1.32 1.10
C7 1.10 -0.27 0.00
C8 0.95 1.18 0.52
C9 0.49 2.11 -0.60
C10 0.01 1.32 1.71
C11 2.35 1.63 0.95
H12 -2.29 0.18 -2.75
H13 -1.16 -1.16 -2.97
H14 -0.56 0.45 -2.56
H15 -1.78 0.25 -0.33
H16 -2.69 -1.95 0.33
H17 -2.27 -2.62 -1.25
H18 -3.51 -1.37 -1.13
H19 0.22 -1.89 -1.10
H20 -0.25 -2.88 1.09
H21 -0.69 -1.30 1.75
H22 2.10 -2.08 0.75
H23 1.75 -0.95 2.06
H24 1.84 -0.23 -0.80
H25 -0.54 1.93 -0.89
H26 0.56 3.15 -0.27
H27 1.12 2.00 -1.49
H28 0.00 2.36 2.04
H29 -1.01 1.04 1.46
H30 0.34 0.71 2.56
H31 2.32 2.66 1.32
H32 3.05 1.59 0.11
H33 2.75 1.00 1.75

SMILES: CC(C)[C@@H]1CC[C@@H]1C(C)(C)C

atom x y z
C1 0.59 0.97 -1.52
S2 -0.44 -0.41 -1.15
O3 -1.72 0.09 -0.77
O4 -0.30 -1.38 -2.18
N5 0.24 -1.10 0.18
C6 0.25 -0.66 1.51
O7 0.95 -1.19 2.33
N8 -0.55 0.45 1.73
Br9 -0.86 0.88 3.49
H10 1.59 0.61 -1.75
H11 0.14 1.47 -2.37
H12 0.60 1.63 -0.65
H13 0.87 -1.87 0.00
H14 -1.37 0.52 1.15

SMILES: CS(=O)(=O)NC(=O)NBr

atom x y z
C1 0.84 -0.56 2.81
C2 0.26 0.25 2.12
C3 -0.43 1.19 1.25
C4 -0.46 0.70 -0.20
C5 -1.42 -0.43 -0.38
C6 -1.12 -1.73 -0.48
C7 0.22 -2.31 -0.45
C8 0.43 -3.63 -0.56
O9 -0.92 1.75 -1.05
C10 -0.02 2.70 -1.40
C11 1.26 2.81 -1.05
H12 1.35 -1.26 3.42
H13 0.08 2.16 1.29
H14 -1.45 1.34 1.59
H15 0.55 0.40 -0.51
H16 -2.46 -0.12 -0.40
H17 -1.93 -2.43 -0.58
H18 1.07 -1.65 -0.33
H19 -0.39 -4.32 -0.67
H20 1.43 -4.04 -0.55
H21 -0.49 3.43 -2.05
H22 1.77 2.12 -0.39
H23 1.83 3.63 -1.45

SMILES: C#CC[C@@H](/C=C\C=C)OC=C

atom x y z
C1 -1.36 -1.36 -0.76
C2 -0.19 -0.73 -0.96
C3 0.58 -0.92 -2.23
N4 0.40 0.05 0.07
C5 -0.02 -0.16 1.46
C6 -1.12 0.79 1.90
C7 1.23 1.09 -0.23
O8 1.53 1.49 -1.33
O9 1.71 1.68 0.89
H10 -1.95 -1.24 0.14
H11 -1.74 -2.00 -1.53
H12 1.63 -1.12 -2.03
H13 0.53 -0.04 -2.86
H14 0.16 -1.77 -2.77
H15 -0.34 -1.20 1.53
H16 0.86 -0.04 2.10
H17 -1.99 0.71 1.25
H18 -0.76 1.81 1.89
H19 -1.43 0.54 2.92
H20 2.27 2.40 0.56

SMILES: C=C(C)N(CC)C(=O)O

atom x y z
C1 -0.15 1.01 -1.73
C2 0.17 0.53 -0.32
C3 1.67 0.25 -0.21
C4 -0.23 1.61 0.69
C5 -0.65 -0.74 -0.05
F6 -0.33 -1.69 -1.03
C7 -0.45 -1.39 1.29
S8 -1.55 -2.81 1.56
H9 0.12 0.27 -2.47
H10 -1.22 1.22 -1.83
H11 0.39 1.93 -1.94
H12 2.23 1.13 -0.50
H13 1.96 -0.01 0.81
H14 1.96 -0.57 -0.87
H15 0.07 1.35 1.70
H16 0.25 2.55 0.42
H17 -1.31 1.77 0.68
H18 -1.71 -0.51 -0.19
H19 0.59 -1.70 1.42
H20 -0.69 -0.69 2.09
H21 -1.14 -3.50 0.49

SMILES: CC(C)(C)[C@@H](F)CS

atom x y z
C1 -2.19 -2.79 1.27
C2 -0.90 -2.41 1.32
C3 -0.42 -1.22 0.65
C4 0.87 -0.82 0.70
O5 1.82 -1.50 1.38
C6 1.38 0.38 0.03
O7 2.53 0.72 0.13
O8 0.46 1.02 -0.75
C9 0.54 2.41 -0.88
C10 -0.14 2.83 -2.15
O11 1.04 3.11 -0.06
H12 -2.53 -3.67 1.79
H13 -2.92 -2.21 0.72
H14 -0.18 -2.99 1.88
H15 -1.10 -0.62 0.08
H16 2.64 -1.00 1.28
H17 -0.18 3.91 -2.19
H18 0.43 2.44 -3.00
H19 -1.13 2.40 -2.19

SMILES: C=C/C=C(\O)C(=O)OC(C)=O